Acidities, computed (gas phase, 298.15 K, ±2 kJ/mol):

NCc1cccc(C(F)(F)F)c1-c1ccccc1:

ion formed	atom	deprotonation enthalpy (kJ/mol)
[NH-]Cc1cccc(C(F)(F)F)c1-c1ccccc1	N	1602

NCc1cccc(CN)c1C=O:

ion formed	atom	deprotonation enthalpy (kJ/mol)
[NH-]Cc1cccc(CN)c1C=O	N	1583

NCc1cccc(Cl)c1C1CC1:

ion formed	atom	deprotonation enthalpy (kJ/mol)
[NH-]Cc1cccc(Cl)c1C1CC1	N	1606

NCc1cccc(F)c1CN:

ion formed	atom	deprotonation enthalpy (kJ/mol)
[NH-]Cc1cccc(F)c1CN	N	1590
[NH-]Cc1c(F)cccc1CN	N	1595

NCc1cccc(F)c1F:

ion formed	atom	deprotonation enthalpy (kJ/mol)
[NH-]Cc1cccc(F)c1F	N	1610

NCc1cccc(S)c1C(F)(F)F:

ion formed	atom	deprotonation enthalpy (kJ/mol)
NCc1cccc([S-])c1C(F)(F)F	S	1390
[NH-]Cc1cccc(S)c1C(F)(F)F	N	1604

NCc1cccc([N+](=O)[O-])c1C1CC1:

ion formed	atom	deprotonation enthalpy (kJ/mol)
[NH-]Cc1cccc([N+](=O)[O-])c1C1CC1	N	1588

Nc1cccc(C2CC2)c1C(F)(F)F:

ion formed	atom	deprotonation enthalpy (kJ/mol)
[NH-]c1cccc(C2CC2)c1C(F)(F)F	N	1495

Nc1cccc(Cc2ccccc2)c1Cl:

ion formed	atom	deprotonation enthalpy (kJ/mol)
[NH-]c1cccc(Cc2ccccc2)c1Cl	N	1500

Nc1cccc([N+](=O)[O-])c1Cl:

ion formed	atom	deprotonation enthalpy (kJ/mol)
[NH-]c1cccc([N+](=O)[O-])c1Cl	N	1456

O=C(O)c1c(Cl)cccc1[N+](=O)[O-]:

ion formed	atom	deprotonation enthalpy (kJ/mol)
O=C([O-])c1c(Cl)cccc1[N+](=O)[O-]	O	1378

O=C(O)c1c(F)cccc1Br:

ion formed	atom	deprotonation enthalpy (kJ/mol)
O=C([O-])c1c(F)cccc1Br	O	1391